# Conformers of CS(=O)(=O)/C=C\CCN, calculated (isolated molecules, atoms numbered as in the SMILES, hydrogens last, from a machine-learned potential, ±0.004 eV)

conformer: shape | relative energy (eV)
1: C1-S2-C5-C6 80°; C5-C6-C7-C8 -119°; C6-C7-C8-N9 63°; C7-C8-N9-H19 171° | 0.000
2: C1-S2-C5-C6 85°; C5-C6-C7-C8 107°; C6-C7-C8-N9 -63°; C7-C8-N9-H19 -49° | 0.003
3: C1-S2-C5-C6 85°; C5-C6-C7-C8 98°; C6-C7-C8-N9 179°; C7-C8-N9-H19 70° | 0.031
4: C1-S2-C5-C6 80°; C5-C6-C7-C8 114°; C6-C7-C8-N9 62°; C7-C8-N9-H19 76° | 0.038
5: C1-S2-C5-C6 -89°; C5-C6-C7-C8 -97°; C6-C7-C8-N9 -179°; C7-C8-N9-H19 57° | 0.045